# Isomers, calculated (gas phase, 298.15 K, ±0.2 kcal/mol)

## C7H14N2O2

isomer: enthalpy above the lowest of these (kcal/mol)
- CN(C)C[C@H](O)[C@@H](O)CC#N: 0.0
- CN(C)C[C@H](O)[C@H](O)CC#N: 0.9

## C14H19N

- CN(C)c1cccc(/C=C/CC2CC2)c1: 0.0
- CN(C)c1cccc(/C=C\CC2CC2)c1: 1.7

## C12H20N4OS2

- CC[C@]1([C@H](C)c2nnsn2)CCCS[C@H]1NC(C)=O: 0.0
- CC[C@]1([C@@H](C)c2nnsn2)CCCS[C@@H]1NC(C)=O: 0.1
- CC[C@]1([C@H](C)c2nnsn2)CCCS[C@@H]1NC(C)=O: 0.5
- CC[C@]1([C@@H](C)c2nnsn2)CCCS[C@H]1NC(C)=O: 1.0

## C10H12

- C/C=C(/C)c1ccccc1: 0.0
- C/C=C(\C)c1ccccc1: 0.2